Isomers (calculated, gas phase, 298.15 K)

C15H21N3OS (±0.013 eV)

isomer                                                ΔH relative to the lowest isomer listed (eV)
CC(=O)N1C[C@@H](N)C[C@@H]2[C@@H](Cc3ccccn3)C[C@@]21S  0.000
CC(=O)N1C[C@@H](N)C[C@@H]2[C@@H](Cc3ccccn3)C[C@]21S   0.494
CC(=O)N1C[C@@H](N)C[C@H]2[C@@H](Cc3ccccn3)C[C@@]21S   0.640
CC(=O)N1C[C@@H](N)C[C@@H]2[C@H](Cc3ccccn3)C[C@]21S    0.670

C9H17NO2 (±0.02 eV)

isomer                       ΔH relative to the lowest isomer listed (eV)
CC(C)(C)C[C@@H](CC=O)C(N)=O  0.000
CCCC[C@@H](C=O)CNC(C)=O      0.266
C=CCC[C@@H](CN)CC(=O)OC      1.127

C8H12O3S (±0.01 eV)

isomer                                ΔH relative to the lowest isomer listed (eV)
CC(=O)/C=C/[C@@H]1C[C@H]1S(C)(=O)=O   0.000
CC(=O)/C=C/[C@@H]1C[C@@H]1S(C)(=O)=O  0.022
CC(=O)/C=C\[C@@H]1C[C@@H]1S(C)(=O)=O  0.075
CC(=O)/C=C\[C@@H]1C[C@H]1S(C)(=O)=O   0.115

C12H20N6OSi (±0.04 eV)

isomer                                               ΔH relative to the lowest isomer listed (eV)
C[Si](C)(C)[C@@]1(C#N)CCC[C@@H](NC(=O)c2nn[nH]n2)C1  0.000
CC[Si](C)(C)c1cnnc(N(C)C)c1Oc1nc[nH]n1               1.385

C10H8F2O (±0.01 eV)

isomer                   ΔH relative to the lowest isomer listed (eV)
O=C(/C=C/c1ccc(F)cc1)CF  0.000
O=C(/C=C\c1ccc(F)cc1)CF  0.225

C2H3Br2N (±0.011 eV)

isomer              ΔH relative to the lowest isomer listed (eV)
N=C(Br)CBr          0.000
Br[C@@H]1N[C@H]1Br  0.991

C16H30N2OS (±0.013 eV)

isomer                                             ΔH relative to the lowest isomer listed (eV)
CC(C)[C@@]1(S[C@H]2NCCO2)CCCC[C@@H]2CCNC[C@@H]21   0.000
CC(C)[C@@]1(S[C@@H]2NCCO2)CCCC[C@@H]2CCNC[C@@H]21  0.093
CC(C)[C@@]1(S[C@@H]2NCCO2)CCCC[C@@H]2CCNC[C@H]21   0.131
CC(C)[C@@]1(S[C@@H]2NCCO2)CCCC[C@H]2CCNC[C@H]21    0.177

C17H15F2N3OS (±0.015 eV)

isomer                                   ΔH relative to the lowest isomer listed (eV)
Cc1ccc2c(CCc3cncc(C(F)F)n3)scc2c1/C=N/O  0.000
Cc1ccc2c(CCc3cncc(C(F)F)n3)scc2c1/C=N\O  0.111